Bond dissociation enthalpy by substituent (computed, gas phase, 298.15 K, ±0.5 kcal/mol)

substituent	molecule	product	bond dissociation enthalpy (kcal/mol)
propynyl	CC#CC(C)=N	[CH2]C(=N)C#CC + [H]	93.1
carboxymethyl	CC(=N)CC(=O)O	[CH2]C(=N)CC(=O)O + [H]	94.0
methyl	CC(C)=N	[CH2]C(C)=N + [H]	93.5
cyano	CC(=N)C#N	[CH2]C(=N)C#N + [H]	92.7
dimethylamino	CC(=N)N(C)C	[CH2]C(=N)N(C)C + [H]	96.2
4-(trifluoromethyl)phenyl	CC(=N)c1ccc(C(F)(F)F)cc1	[CH2]C(=N)c1ccc(C(F)(F)F)cc1 + [H]	93.4
dihydroxyboryl	CC(=N)B(O)O	[CH2]C(=N)B(O)O + [H]	91.3
methoxy	COC(C)=N	[CH2]C(=N)OC + [H]	96.2

substituent	molecule	product	bond dissociation enthalpy (kcal/mol)
cyclopropyl	O=C(CC1CC1)Nc1ccccc1	O=C([CH]C1CC1)Nc1ccccc1 + [H]	93.4
acetamido	CC(=O)NCC(=O)Nc1ccccc1	CC(=O)N[CH]C(=O)Nc1ccccc1 + [H]	85.4
fluoro	O=C(CF)Nc1ccccc1	O=C([CH]F)Nc1ccccc1 + [H]	95.3
carbamoyl	NC(=O)CC(=O)Nc1ccccc1	NC(=O)[CH]C(=O)Nc1ccccc1 + [H]	92.3
carboxy	O=C(O)CC(=O)Nc1ccccc1	O=C(O)[CH]C(=O)Nc1ccccc1 + [H]	92.2
vinyl	C=CCC(=O)Nc1ccccc1	C=C[CH]C(=O)Nc1ccccc1 + [H]	82.3
hydroxymethyl	O=C(CCO)Nc1ccccc1	O=C([CH]CO)Nc1ccccc1 + [H]	95.6
trifluoromethyl	O=C(CC(F)(F)F)Nc1ccccc1	O=C([CH]C(F)(F)F)Nc1ccccc1 + [H]	99.8

substituent	molecule	product	bond dissociation enthalpy (kcal/mol)
carboxy	O=C(O)c1ncccc1C1CC1	O=C(O)c1n[c]ccc1C1CC1 + [H]	109.3
methoxycarbonyl	COC(=O)c1ncccc1C1CC1	COC(=O)c1n[c]ccc1C1CC1 + [H]	107.7
methylthio	CSc1ncccc1C1CC1	CSc1n[c]ccc1C1CC1 + [H]	107.8
cyclopropyl	c1cnc(C2CC2)c(C2CC2)c1	[c]1ccc(C2CC2)c(C2CC2)n1 + [H]	107.0
ethynyl	C#Cc1ncccc1C1CC1	C#Cc1n[c]ccc1C1CC1 + [H]	107.6
mercapto	Sc1ncccc1C1CC1	Sc1n[c]ccc1C1CC1 + [H]	108.1
acetamido	CC(=O)Nc1ncccc1C1CC1	CC(=O)Nc1n[c]ccc1C1CC1 + [H]	107.8
fluoro	Fc1ncccc1C1CC1	Fc1n[c]ccc1C1CC1 + [H]	108.6